Calculated interaction energies (isolated molecules, molecules kept rigid in the shapes that they have in contact, zero with the same shapes far apart, ±0.1 kcal/mol):

C=C/C(C)=N/C and C#N (hydrogen cyanide), N···H:

| distance (Å) | interaction energy (kcal/mol) |
| --- | --- |
| 1.63 | -3.8 |
| 1.83 | -7.0 |
| 2.03 | -7.7 |
| 2.23 | -7.3 |
| 2.43 | -6.5 |
| 2.73 | -5.1 |
| 3.03 | -3.9 |
| 3.53 | -2.5 |
| 4.03 | -1.7 |
| 5.03 | -0.8 |
| 6.03 | -0.5 |
| 8.03 | -0.2 |

C[N+](C)(C)C (tetramethylammonium) and CNC (dimethylamine), C···N:

| distance (Å) | interaction energy (kcal/mol) |
| --- | --- |
| 3.05 | -9.6 |
| 3.25 | -11.7 |
| 3.45 | -12.2 |
| 3.65 | -11.9 |
| 3.85 | -11.1 |
| 4.15 | -9.7 |
| 4.45 | -8.2 |
| 4.95 | -6.2 |
| 5.45 | -4.7 |
| 6.45 | -2.9 |
| 7.45 | -1.9 |
| 9.45 | -1.0 |

C[S@@](=O)CP and CSC (dimethyl sulfide), S···S:

| distance (Å) | interaction energy (kcal/mol) |
| --- | --- |
| 3.84 | -4.3 |
| 4.04 | -6.7 |
| 4.24 | -7.2 |
| 4.44 | -6.9 |
| 4.64 | -6.2 |
| 4.94 | -4.9 |
| 5.24 | -3.7 |
| 5.74 | -2.3 |
| 6.24 | -1.5 |
| 7.24 | -0.7 |
| 8.24 | -0.3 |
| 10.24 | -0.1 |